## Calculated bond dissociation enthalpies (isolated molecules, 298.15 K, ±0.5 kcal/mol)

### C#CN1CCC(N)C1

{"bond": "C-N", "radicals_formed": "[C]#C + NC1CC[N]C1", "bond_dissociation_enthalpy_kcal_per_mol": 112.0}
{"bond": "C-N", "radicals_formed": "C#CN1C[CH]CC1 + [NH2]", "bond_dissociation_enthalpy_kcal_per_mol": 84.6}
{"bond": "C-H", "radicals_formed": "[C]#CN1CCC(N)C1 + [H]", "bond_dissociation_enthalpy_kcal_per_mol": 111.2}
{"bond": "C-H", "radicals_formed": "C#CN1[CH]CC(N)C1 + [H]", "bond_dissociation_enthalpy_kcal_per_mol": 91.7}
{"bond": "C-H", "radicals_formed": "C#CN1C[CH]C(N)C1 + [H]", "bond_dissociation_enthalpy_kcal_per_mol": 97.9}
{"bond": "C-H", "radicals_formed": "C#CN1CC[C](N)C1 + [H]", "bond_dissociation_enthalpy_kcal_per_mol": 91.9}
{"bond": "N-H", "radicals_formed": "C#CN1CCC([NH])C1 + [H]", "bond_dissociation_enthalpy_kcal_per_mol": 100.5}
{"bond": "C-H", "radicals_formed": "C#CN1[CH]C(N)CC1 + [H]", "bond_dissociation_enthalpy_kcal_per_mol": 91.1}

### C#CN1CCC(NC(C)=O)C1

{"bond": "C-N", "radicals_formed": "[C]#C + CC(=O)NC1CC[N]C1", "bond_dissociation_enthalpy_kcal_per_mol": 111.9}
{"bond": "C-N", "radicals_formed": "C#CN1C[CH]CC1 + CC([NH])=O", "bond_dissociation_enthalpy_kcal_per_mol": 94.0}
{"bond": "C-N", "radicals_formed": "C#CN1CCC([NH])C1 + C[C]=O", "bond_dissociation_enthalpy_kcal_per_mol": 96.3}
{"bond": "C-C", "radicals_formed": "C#CN1CCC(N[C]=O)C1 + [CH3]", "bond_dissociation_enthalpy_kcal_per_mol": 87.8}
{"bond": "C-H", "radicals_formed": "[C]#CN1CCC(NC(C)=O)C1 + [H]", "bond_dissociation_enthalpy_kcal_per_mol": 112.0}
{"bond": "C-H", "radicals_formed": "C#CN1[CH]CC(NC(C)=O)C1 + [H]", "bond_dissociation_enthalpy_kcal_per_mol": 90.4}
{"bond": "C-H", "radicals_formed": "C#CN1C[CH]C(NC(C)=O)C1 + [H]", "bond_dissociation_enthalpy_kcal_per_mol": 98.1}
{"bond": "C-H", "radicals_formed": "C#CN1CC[C](NC(C)=O)C1 + [H]", "bond_dissociation_enthalpy_kcal_per_mol": 93.2}
{"bond": "N-H", "radicals_formed": "C#CN1CCC([N]C(C)=O)C1 + [H]", "bond_dissociation_enthalpy_kcal_per_mol": 107.1}
{"bond": "C-H", "radicals_formed": "C#CN1CCC(NC([CH2])=O)C1 + [H]", "bond_dissociation_enthalpy_kcal_per_mol": 97.6}
{"bond": "C-H", "radicals_formed": "C#CN1[CH]C(NC(C)=O)CC1 + [H]", "bond_dissociation_enthalpy_kcal_per_mol": 90.3}

### C#CN1CCC(O)C1

{"bond": "C-N", "radicals_formed": "[C]#C + OC1CC[N]C1", "bond_dissociation_enthalpy_kcal_per_mol": 112.6}
{"bond": "C-O", "radicals_formed": "C#CN1C[CH]CC1 + [OH]", "bond_dissociation_enthalpy_kcal_per_mol": 94.2}
{"bond": "C-H", "radicals_formed": "[C]#CN1CCC(O)C1 + [H]", "bond_dissociation_enthalpy_kcal_per_mol": 112.4}
{"bond": "C-H", "radicals_formed": "C#CN1[CH]CC(O)C1 + [H]", "bond_dissociation_enthalpy_kcal_per_mol": 91.4}
{"bond": "C-H", "radicals_formed": "C#CN1C[CH]C(O)C1 + [H]", "bond_dissociation_enthalpy_kcal_per_mol": 98.5}
{"bond": "C-H", "radicals_formed": "C#CN1CC[C](O)C1 + [H]", "bond_dissociation_enthalpy_kcal_per_mol": 95.7}
{"bond": "O-H", "radicals_formed": "C#CN1CCC([O])C1 + [H]", "bond_dissociation_enthalpy_kcal_per_mol": 106.1}
{"bond": "C-H", "radicals_formed": "C#CN1[CH]C(O)CC1 + [H]", "bond_dissociation_enthalpy_kcal_per_mol": 90.4}

### C#CN1CCC(S)C1

{"bond": "C-N", "radicals_formed": "[C]#C + SC1CC[N]C1", "bond_dissociation_enthalpy_kcal_per_mol": 112.2}
{"bond": "C-S", "radicals_formed": "C#CN1C[CH]CC1 + [SH]", "bond_dissociation_enthalpy_kcal_per_mol": 72.3}
{"bond": "C-H", "radicals_formed": "[C]#CN1CCC(S)C1 + [H]", "bond_dissociation_enthalpy_kcal_per_mol": 112.7}
{"bond": "C-H", "radicals_formed": "C#CN1[CH]CC(S)C1 + [H]", "bond_dissociation_enthalpy_kcal_per_mol": 92.4}
{"bond": "C-H", "radicals_formed": "C#CN1C[CH]C(S)C1 + [H]", "bond_dissociation_enthalpy_kcal_per_mol": 96.5}
{"bond": "C-H", "radicals_formed": "C#CN1CC[C](S)C1 + [H]", "bond_dissociation_enthalpy_kcal_per_mol": 92.6}
{"bond": "S-H", "radicals_formed": "C#CN1CCC([S])C1 + [H]", "bond_dissociation_enthalpy_kcal_per_mol": 88.0}
{"bond": "C-H", "radicals_formed": "C#CN1[CH]C(S)CC1 + [H]", "bond_dissociation_enthalpy_kcal_per_mol": 89.6}

### C#CN1CCC(SC)C1

{"bond": "C-N", "radicals_formed": "[C]#C + CSC1CC[N]C1", "bond_dissociation_enthalpy_kcal_per_mol": 112.0}
{"bond": "C-S", "radicals_formed": "C#CN1C[CH]CC1 + C[S]", "bond_dissociation_enthalpy_kcal_per_mol": 70.3}
{"bond": "C-S", "radicals_formed": "C#CN1CCC([S])C1 + [CH3]", "bond_dissociation_enthalpy_kcal_per_mol": 74.3}
{"bond": "C-H", "radicals_formed": "[C]#CN1CCC(SC)C1 + [H]", "bond_dissociation_enthalpy_kcal_per_mol": 112.1}
{"bond": "C-H", "radicals_formed": "C#CN1[CH]CC(SC)C1 + [H]", "bond_dissociation_enthalpy_kcal_per_mol": 91.6}
{"bond": "C-H", "radicals_formed": "C#CN1C[CH]C(SC)C1 + [H]", "bond_dissociation_enthalpy_kcal_per_mol": 96.6}
{"bond": "C-H", "radicals_formed": "C#CN1CC[C](SC)C1 + [H]", "bond_dissociation_enthalpy_kcal_per_mol": 91.3}
{"bond": "C-H", "radicals_formed": "C#CN1CCC(S[CH2])C1 + [H]", "bond_dissociation_enthalpy_kcal_per_mol": 93.6}
{"bond": "C-H", "radicals_formed": "C#CN1[CH]C(SC)CC1 + [H]", "bond_dissociation_enthalpy_kcal_per_mol": 89.3}

### C#CN1CCC(c2ccccc2)C1

{"bond": "C-N", "radicals_formed": "[C]#C + c1ccc(C2CC[N]C2)cc1", "bond_dissociation_enthalpy_kcal_per_mol": 112.4}
{"bond": "C-C", "radicals_formed": "C#CN1C[CH]CC1 + [c]1ccccc1", "bond_dissociation_enthalpy_kcal_per_mol": 100.5}
{"bond": "C-H", "radicals_formed": "[C]#CN1CCC(c2ccccc2)C1 + [H]", "bond_dissociation_enthalpy_kcal_per_mol": 111.9}
{"bond": "C-H", "radicals_formed": "C#CN1[CH]CC(c2ccccc2)C1 + [H]", "bond_dissociation_enthalpy_kcal_per_mol": 91.7}
{"bond": "C-H", "radicals_formed": "C#CN1C[CH]C(c2ccccc2)C1 + [H]", "bond_dissociation_enthalpy_kcal_per_mol": 99.3}
{"bond": "C-H", "radicals_formed": "C#CN1CC[C](c2ccccc2)C1 + [H]", "bond_dissociation_enthalpy_kcal_per_mol": 84.8}
{"bond": "C-H", "radicals_formed": "C#CN1CCC(c2[c]cccc2)C1 + [H]", "bond_dissociation_enthalpy_kcal_per_mol": 112.2}
{"bond": "C-H", "radicals_formed": "C#CN1CCC(c2c[c]ccc2)C1 + [H]", "bond_dissociation_enthalpy_kcal_per_mol": 112.6}
{"bond": "C-H", "radicals_formed": "C#CN1CCC(c2cc[c]cc2)C1 + [H]", "bond_dissociation_enthalpy_kcal_per_mol": 112.9}
{"bond": "C-H", "radicals_formed": "C#CN1[CH]C(c2ccccc2)CC1 + [H]", "bond_dissociation_enthalpy_kcal_per_mol": 91.2}

### C#CN1CCCC1

{"bond": "C-N", "radicals_formed": "[C]#C + C1CC[N]C1", "bond_dissociation_enthalpy_kcal_per_mol": 112.0}
{"bond": "C-H", "radicals_formed": "[C]#CN1CCCC1 + [H]", "bond_dissociation_enthalpy_kcal_per_mol": 111.4}
{"bond": "C-H", "radicals_formed": "C#CN1[CH]CCC1 + [H]", "bond_dissociation_enthalpy_kcal_per_mol": 91.3}
{"bond": "C-H", "radicals_formed": "C#CN1C[CH]CC1 + [H]", "bond_dissociation_enthalpy_kcal_per_mol": 97.6}

### C1CC(C2CC2)CN1

{"bond": "C-C", "radicals_formed": "[CH]1CCNC1 + [CH]1CC1", "bond_dissociation_enthalpy_kcal_per_mol": 95.9}
{"bond": "C-H", "radicals_formed": "[CH]1CC(C2CC2)CN1 + [H]", "bond_dissociation_enthalpy_kcal_per_mol": 90.3}
{"bond": "C-H", "radicals_formed": "[CH]1CNCC1C1CC1 + [H]", "bond_dissociation_enthalpy_kcal_per_mol": 97.5}
{"bond": "C-H", "radicals_formed": "C1C[C](C2CC2)CN1 + [H]", "bond_dissociation_enthalpy_kcal_per_mol": 94.2}
{"bond": "C-H", "radicals_formed": "C1CC([C]2CC2)CN1 + [H]", "bond_dissociation_enthalpy_kcal_per_mol": 105.9}
{"bond": "C-H", "radicals_formed": "[CH]1CC1C1CCNC1 + [H]", "bond_dissociation_enthalpy_kcal_per_mol": 108.9}
{"bond": "C-H", "radicals_formed": "[CH]1NCCC1C1CC1 + [H]", "bond_dissociation_enthalpy_kcal_per_mol": 90.9}
{"bond": "N-H", "radicals_formed": "C1CC(C2CC2)C[N]1 + [H]", "bond_dissociation_enthalpy_kcal_per_mol": 91.3}